Conformers, computed (isolated molecules, atoms numbered as in the SMILES, hydrogens last, machine-learned potential, ±0.1 kcal/mol)

CSN1CCN(C(C)(C)C)CC1

conformer: shape | energy above the lowest (kcal/mol)
- 1: C1-S2-N3-C4 -66°; C5-N6-C7-C8 59°; S2 on N3 equatorial; C7 on N6 equatorial | 0.00
- 2: C1-S2-N3-C4 109°; C5-N6-C7-C8 57°; S2 on N3 equatorial; C7 on N6 equatorial | 1.25
- 3: C1-S2-N3-C4 -67°; C5-N6-C7-C8 73° | 7.57

C=C[C@H]1C[C@H]1/C=C/COC

- 1: C1-C2-C3-C4 146°; C4-C5-C6-C7 -25°; C6-C7-C8-O9 -124°; C7-C8-O9-C10 71° | 0.00
- 2: C1-C2-C3-C4 144°; C4-C5-C6-C7 -19°; C6-C7-C8-O9 124°; C7-C8-O9-C10 -71° | 0.13
- 3: C1-C2-C3-C4 145°; C4-C5-C6-C7 -23°; C6-C7-C8-O9 -122°; C7-C8-O9-C10 -177° | 0.17
- 4: C1-C2-C3-C4 -115°; C4-C5-C6-C7 -150°; C6-C7-C8-O9 119°; C7-C8-O9-C10 176° | 1.69
- 5: C1-C2-C3-C4 -114°; C4-C5-C6-C7 -20°; C6-C7-C8-O9 -123°; C7-C8-O9-C10 -178° | 3.55

C=C[C@H]1C[C@@H]1/C=C/COC

- 1: C1-C2-C3-C4 15°; C4-C5-C6-C7 -23°; C6-C7-C8-O9 -123°; C7-C8-O9-C10 70° | 0.00
- 2: C1-C2-C3-C4 -88°; C4-C5-C6-C7 13°; C6-C7-C8-O9 -124°; C7-C8-O9-C10 69° | 0.03
- 3: C1-C2-C3-C4 17°; C4-C5-C6-C7 -90°; C6-C7-C8-O9 -121°; C7-C8-O9-C10 -176° | 0.23
- 4: C1-C2-C3-C4 -90°; C4-C5-C6-C7 -32°; C6-C7-C8-O9 120°; C7-C8-O9-C10 -70° | 0.54
- 5: C1-C2-C3-C4 -91°; C4-C5-C6-C7 -42°; C6-C7-C8-O9 -123°; C7-C8-O9-C10 -176° | 0.97